# Heats of reaction (calculated, isolated molecules, 298.15 K, machine-learned potential, ±0.7 kcal/mol)

reaction: type; reaction enthalpy (kcal/mol)
CC(=O)Oc1ccc(ON=O)cc1 + methane (C) → ethane (CC) + O=COc1ccc(ON=O)cc1: exchange of groups with methane; 10.3
COC(=O)C1CCCCC1(O)B(O)O + chlorine (ClCl) → COC(=O)C1CC(Cl)CCC1(O)B(O)O + hydrogen chloride (Cl): chlorination of a saturated carbon; -32.5
CN(C)c1nn[nH]n1 + chlorine (ClCl) → CN(CCl)c1nn[nH]n1 + hydrogen chloride (Cl): chlorination of a saturated carbon; -32.0
N#Cc1cc(-c2ccccc2)ccc1S + chlorine (ClCl) → N#Cc1cc(-c2cccc(Cl)c2)ccc1S + hydrogen chloride (Cl): chlorination of the aromatic ring; -29.1
CCC1CSCS1 + hydrogen peroxide (OO) → CCC1CS(=O)CS1 + water (O): oxidation of the sulfur atom with hydrogen peroxide; -52.3
C#Cc1ccc(F)s1 + methane (C) → acetylene (C#C) + Cc1ccc(F)s1: exchange of groups with methane; 7.3
NC(=O)CC=NCC(F)(F)F + methane (C) → CCC=NCC(F)(F)F + formamide (NC=O): exchange of groups with methane; 8.5